## Conformers of CC(C)(C)[C@@H]1COC(=O)[C@H]1[SiH3] (calculated, isolated molecules, atoms numbered as in the SMILES, hydrogens last, ±0.1 kcal/mol)

conformer,shape,ΔE (kcal/mol)
1,C1-C2-C5-C6 -64°,0.00
2,C1-C2-C5-C6 -176°,1.32